Isomers, computed (isolated molecules, 298.15 K, ±0.013 eV)

C13H19FN4OS:

isomer	enthalpy above the lowest of these (eV)
CS[C@@]1(N(C)C)[C@@H](C)[C@H]2[C@@H]1Cc1ncnnc1[C@]2(O)F	0.000
CS[C@@]1(N(C)C)[C@H](C)[C@@H]2[C@H]1Cc1ncnnc1[C@]2(O)F	0.203
CS[C@@]1(N(C)C)[C@@H]2Cc3ncnnc3[C@](O)(F)[C@@H]2[C@@H]1C	0.389
CS[C@@]1(N(C)C)[C@@H]2Cc3ncnnc3[C@](O)(F)[C@H]2[C@@H]1C	0.528

C9H16N2O:

isomer	enthalpy above the lowest of these (eV)
CO/C(CC(C)(C)C)=N/CC#N	0.000
CO/C(CC(C)(C)C)=N\CC#N	0.177

C19H23NO2:

isomer	enthalpy above the lowest of these (eV)
C#C[C@@H]1CCCC[C@H]1O[C@H]1CCc2c(NC)ccc(C=O)c21	0.000
C#C[C@@H]1CCCC[C@H]1O[C@@H]1CCc2c(NC)ccc(C=O)c21	0.008
C#C[C@@H]1CCCC[C@@H]1O[C@@H]1CCc2c(NC)ccc(C=O)c21	0.106
C#C[C@@H]1CCCC[C@@H]1O[C@H]1CCc2c(NC)ccc(C=O)c21	0.140